Bond lengths and angles of CC#CCSSCC1CC1 (computed, isolated molecules, atoms numbered as in the SMILES, hydrogens last):

{"bond": "C1-C2", "length_angstrom": 1.459}
{"bond": "C2#C3", "length_angstrom": 1.207}
{"bond": "C3-C4", "length_angstrom": 1.455}
{"bond": "C4-S5", "length_angstrom": 1.827}
{"bond": "S5-S6", "length_angstrom": 2.028}
{"bond": "S6-C7", "length_angstrom": 1.823}
{"bond": "C7-C8", "length_angstrom": 1.497}
{"bond": "C8-C9", "length_angstrom": 1.501}
{"bond": "C9-C10", "length_angstrom": 1.503}
{"bond": "C10-C8", "length_angstrom": 1.506}

{"angle": "C1-C2-C3", "value_degrees": 178.8}
{"angle": "C2-C3-C4", "value_degrees": 178.2}
{"angle": "C3-C4-S5", "value_degrees": 113.2}
{"angle": "C4-S5-S6", "value_degrees": 102.9}
{"angle": "S5-S6-C7", "value_degrees": 105.5}
{"angle": "S6-C7-C8", "value_degrees": 115.0}
{"angle": "C7-C8-C9", "value_degrees": 119.2}
{"angle": "C7-C8-C10", "value_degrees": 118.0}
{"angle": "C9-C8-C10", "value_degrees": 60.0}
{"angle": "C8-C9-C10", "value_degrees": 60.2}
{"angle": "C9-C10-C8", "value_degrees": 59.8}